## Computed isomers (gas phase, 298.15 K)

### C10H17N3O2 (±0.2 kcal/mol)

isomer,relative enthalpy (kcal/mol)
CC(=O)N[C@H](C(C)C)[C@H](C)c1nnco1,1.3
CC(=O)N[C@H](C(C)C)[C@@H](C)c1nnco1,0.0

### C12H18F3NOS (±0.8 kcal/mol)

isomer,relative enthalpy (kcal/mol)
FC(F)(F)[C@H]1CC[C@]2(OC3CCC3)SCNC[C@H]12,27.2
FC(F)(F)O[C@H]1C[C@H]2C[C@H]3CCC[C@@H]3S[C@@H]2CN1,0.0

### C13H10N2 (±0.7 kcal/mol)

isomer,relative enthalpy (kcal/mol)
Cc1ccnnc1C#Cc1ccccc1,72.2
C#Cc1cnc(Cc2ccccc2)cn1,60.8
N#C/C=C(\c1ccc(C#N)cc1)C1CC1,53.5
C#Cc1ccnc(-c2ccc(C)cc2)n1,50.7
C=C(/C=C/CC#N)c1ccc(C#N)cc1,46.2
N#CCc1ccc(-c2ccncc2)cc1,20.4
N#Cc1ccc(-c2ccc(N)cc2)cc1,11.0
c1ccc(-c2nc3ccccc3[nH]2)cc1,0.0

### C2H2ClN3O (±0.3 kcal/mol)

isomer,relative enthalpy (kcal/mol)
ClCc1nnno1,14.0
[N-]=[N+]=NC(=O)CCl,0.0

### C11H20O (±0.2 kcal/mol)

isomer,relative enthalpy (kcal/mol)
C=CO[C@H](/C=C\CC)C(C)(C)C,0.5
C=CO[C@H](/C=C/CC)C(C)(C)C,0.0

### C13H22N4OS (±0.8 kcal/mol)

isomer,relative enthalpy (kcal/mol)
CN([C@H](CN)CNc1ccccc1)[C@H]1SC[C@@H]1NO,21.0
OCCc1nnnn1CCC[C@H]1CSC[C@H]2CC[C@@H]12,0.0